Computed bonds broken and formed (gas phase, 298.15 K, bond dissociation enthalpies in kJ/mol, ±1.9 kJ/mol):

NC(O)(Cl)C[SiH3] + water (O) → hydrogen peroxide (OO) + NC(Cl)C[SiH3]; broken O-C in NC(O)(Cl)C[SiH3] 401.0, O-H in water (O) 496.4; formed O-O in hydrogen peroxide (OO) 209.5, C-H in NC(Cl)C[SiH3] 396.7; ΔH 897.4 - 606.2 = 291.2 kJ/mol

NC(O)CCCl + chloromethane (CCl) → CC(Cl)CC(N)O + hydrogen chloride (Cl); broken C-H in NC(O)CCCl 411.2, C-Cl in chloromethane (CCl) 349.7; formed C-C in CC(Cl)CC(N)O 371.1, H-Cl in hydrogen chloride (Cl) 431.1; ΔH 760.9 - 802.2 = -41.3 kJ/mol